## Computed reaction thermochemistry (isolated molecules, 298.15 K, ±0.017 eV)

| reaction | ΔH (eV) |
| --- | --- |
| CCC(O)S ⇌ CC=CS + O | 0.475 |
| CCC(O)S ⇌ CCC(=O)S + [H][H] | 0.396 |